# Isomers of C12H11ClN2 (calculated, gas phase, 298.15 K, ±3 kJ/mol)

isomer: enthalpy above the lowest of these (kJ/mol)
- ClCc1nccc(Cc2ccccc2)n1: 0.0
- C[C@H](c1ccccn1)c1cnccc1Cl: 17.0
- C#CCC[C@](N)(C#N)c1ccc(Cl)cc1: 192.8